## Computed reaction enthalpies from bond strengths (isolated molecules, 298.15 K, bond dissociation enthalpies in kJ/mol, ±2 kJ/mol)

CC(=O)C(=O)CCc1ccccc1 + hydrogen peroxide, OO → pyruvic acid, CC(=O)C(=O)O + (2-hydroxyethyl)benzene, OCCc1ccccc1
Broken: C-C in CC(=O)C(=O)CCc1ccccc1 355, O-O in hydrogen peroxide, OO 210
Formed: C-O in pyruvic acid, CC(=O)C(=O)O 452, C-O in (2-hydroxyethyl)benzene, OCCc1ccccc1 400
ΔH = 565 - 852 = -287 kJ/mol

OCC(CCCl)c1ccncc1 + hydrogen bromide, Br → Brc1ccncc1 + OCCCCCl
Broken: C-C in OCC(CCCl)c1ccncc1 430, Br-H in hydrogen bromide, Br 365
Formed: C-Br in Brc1ccncc1 339, C-H in OCCCCCl 418
ΔH = 795 - 757 = 38 kJ/mol